Calculated reaction enthalpies from bond strengths (gas phase, 298.15 K, bond dissociation enthalpies in kJ/mol, ±2 kJ/mol)

O=C(NCCl)OCBr + [H][H] (hydrogen) → CNC(=O)OCBr + Cl (hydrogen chloride); broken C-Cl in O=C(NCCl)OCBr 330, H-H in [H][H] (hydrogen) 435; formed C-H in CNC(=O)OCBr 386, Cl-H in Cl (hydrogen chloride) 431; ΔH 765 - 817 = -52 kJ/mol

C=CC(=O)C=CC(O)C(C)(C)C + ClCl (chlorine) → Cl (hydrogen chloride) + C=CC(=O)C=CC(O)(Cl)C(C)(C)C; broken H-C in C=CC(=O)C=CC(O)C(C)(C)C 274, Cl-Cl in ClCl (chlorine) 242; formed H-Cl in Cl (hydrogen chloride) 431, C-Cl in C=CC(=O)C=CC(O)(Cl)C(C)(C)C 222; ΔH 516 - 653 = -137 kJ/mol

CC(=O)OCCCCCC1CC1 + S (hydrogen sulfide) → SC1CC1 (mercaptocyclopropane) + CCCCCOC(C)=O; broken C-C in CC(=O)OCCCCCC1CC1 412, S-H in S (hydrogen sulfide) 380; formed C-S in SC1CC1 (mercaptocyclopropane) 349, C-H in CCCCCOC(C)=O 424; ΔH 792 - 773 = 19 kJ/mol

CC(C=O)c1ccc([N+](=O)[O-])cc1 + C (methane) → CC (ethane) + O=CCc1ccc([N+](=O)[O-])cc1; broken C-C in CC(C=O)c1ccc([N+](=O)[O-])cc1 304, C-H in C (methane) 438; formed C-C in CC (ethane) 377, C-H in O=CCc1ccc([N+](=O)[O-])cc1 347; ΔH 742 - 724 = 18 kJ/mol